**Conformers, computed (gas phase, atoms numbered as in the SMILES, hydrogens last, machine-learned potential, ±0.1 kcal/mol)**

**C=CN1CC[C@H](OC(C)=O)C1**

| conformer | shape | relative energy (kcal/mol) |
| --- | --- | --- |
| 1 | C1-C2-N3-C4 157°; C5-C6-O7-C8 170°; C6-O7-C8-C9 179° | 0.00 |
| 2 | C1-C2-N3-C4 -12°; C5-C6-O7-C8 170°; C6-O7-C8-C9 179° | 0.11 |
| 3 | C1-C2-N3-C4 -12°; C5-C6-O7-C8 81°; C6-O7-C8-C9 180° | 0.38 |
| 4 | C1-C2-N3-C4 -150°; C5-C6-O7-C8 172°; C6-O7-C8-C9 -179° | 0.70 |
| 5 | C1-C2-N3-C4 -145°; C5-C6-O7-C8 73°; C6-O7-C8-C9 180° | 0.87 |

**CC(=O)[C@H]1CCN(C#N)C1**

| conformer | shape | relative energy (kcal/mol) |
| --- | --- | --- |
| 1 | C1-C2-C4-C5 88° | 0.00 |
| 2 | C1-C2-C4-C5 174° | 0.49 |
| 3 | C1-C2-C4-C5 -177° | 0.58 |
| 4 | C1-C2-C4-C5 59° | 0.61 |
| 5 | C1-C2-C4-C5 -78° | 1.59 |

**CC(=O)[C@H]1CCN(C(C)C)C1**

| conformer | shape | relative energy (kcal/mol) |
| --- | --- | --- |
| 1 | C1-C2-C4-C5 171°; C6-N7-C8-C9 -60° | 0.00 |
| 2 | C1-C2-C4-C5 -163°; C6-N7-C8-C9 60° | 0.37 |
| 3 | C1-C2-C4-C5 84°; C6-N7-C8-C9 -61° | 0.39 |
| 4 | C1-C2-C4-C5 -68°; C6-N7-C8-C9 61° | 0.59 |
| 5 | C1-C2-C4-C5 -61°; C6-N7-C8-C9 180° | 1.38 |

**CC(=O)[C@H]1CCN(C(F)(F)F)C1**

| conformer | shape | relative energy (kcal/mol) |
| --- | --- | --- |
| 1 | C1-C2-C4-C5 171°; C6-N7-C8-F9 -179° | 0.00 |
| 2 | C1-C2-C4-C5 88°; C6-N7-C8-F9 -59° | 0.03 |
| 3 | C1-C2-C4-C5 169°; C6-N7-C8-F9 -61° | 0.86 |
| 4 | C1-C2-C4-C5 -70°; C6-N7-C8-F9 58° | 0.88 |
| 5 | C1-C2-C4-C5 -42°; C6-N7-C8-F9 -61° | 2.58 |

**CC(=O)[C@H]1CCN(C(N)=O)C1**

| conformer | shape | relative energy (kcal/mol) |
| --- | --- | --- |
| 1 | C1-C2-C4-C5 -176°; C6-N7-C8-N9 8°; N7-C8-N9-H20 166° | 0.00 |
| 2 | C1-C2-C4-C5 58°; C6-N7-C8-N9 -175°; N7-C8-N9-H20 -30° | 0.51 |
| 3 | C1-C2-C4-C5 57°; C6-N7-C8-N9 172°; N7-C8-N9-H20 28° | 1.35 |
| 4 | C1-C2-C4-C5 179°; C6-N7-C8-N9 -176°; N7-C8-N9-H20 -167° | 1.37 |
| 5 | C1-C2-C4-C5 64°; C6-N7-C8-N9 13°; N7-C8-N9-H20 30° | 1.70 |